Isomers, calculated (gas phase, 298.15 K)

C8H14 (±0.8 kJ/mol):

| isomer | enthalpy above the lowest of these (kJ/mol) |
| --- | --- |
| CC/C=C/CC1CC1 | 0.0 |
| CC/C=C\CC1CC1 | 5.8 |

C11H16N8O3 (±1.3 kJ/mol):

| isomer | enthalpy above the lowest of these (kJ/mol) |
| --- | --- |
| CO[C@](O)(n1cnnn1)[C@@]1(CC(=O)n2ccnn2)CCCN1 | 0.0 |
| CO[C@](O)(n1cnnn1)[C@]1(CC(=O)n2ccnn2)CCCN1 | 5.9 |

C12H21FN2O2S2 (±1.2 kJ/mol):

| isomer | enthalpy above the lowest of these (kJ/mol) |
| --- | --- |
| CN[C@]1(S(C)(=O)=O)CCC[C@H]2CS[C@]23[C@@H](F)CN[C@@H]31 | 0.0 |
| CN[C@]1(S(C)(=O)=O)CCC[C@H]2CS[C@@]23[C@H](F)CN[C@H]31 | 7.6 |
| CN[C@]1(S(C)(=O)=O)CCC[C@@H]2CS[C@]23[C@H](F)CN[C@H]31 | 83.6 |
| CN[C@]1(S(C)(=O)=O)CCC[C@@H]2CS[C@]23[C@@H](F)CN[C@H]31 | 106.2 |

C7H15NO3 (±2 kJ/mol):

| isomer | enthalpy above the lowest of these (kJ/mol) |
| --- | --- |
| CC(C)(C)CNC(=O)OCO | 0.0 |
| CC(C)(C)COC(=O)NCO | 11.4 |
| CC(C)COC(=O)NCCO | 35.5 |
| CC(C)COC(=O)OCCN | 58.0 |
| COCOC(=O)NCC(C)C | 67.2 |
| CC(C)COCOCC(N)=O | 94.0 |

C4H9BO3 (±0.8 kJ/mol):

| isomer | enthalpy above the lowest of these (kJ/mol) |
| --- | --- |
| C/C(=C/B(O)O)CO | 0.0 |
| C/C(=C\B(O)O)CO | 9.1 |

C4H5BrO2 (±1.4 kJ/mol):

| isomer | enthalpy above the lowest of these (kJ/mol) |
| --- | --- |
| O=C1C[C@H](Br)CO1 | 0.0 |
| O=C1OCC[C@H]1Br | 6.6 |
| O=C(O)[C@H]1C[C@@H]1Br | 45.2 |
| O=C(Br)C[C@H]1CO1 | 133.0 |
| CC(=O)[C@H]1O[C@@H]1Br | 151.3 |
| O=C=C(Br)CCO | 152.7 |
| COCC(Br)=C=O | 193.5 |
| Br[C@H]1C=CCOO1 | 345.1 |

C7H8O3S (±2 kJ/mol):

| isomer | enthalpy above the lowest of these (kJ/mol) |
| --- | --- |
| O=S(=O)(O)Cc1ccccc1 | 0.0 |
| COC(=O)c1sccc1OC | 74.5 |
| COC(=O)c1cocc1SC | 77.4 |
| COC(=O)COc1ccsc1 | 80.5 |
| C#CCC(=O)SCC(=O)OC | 173.9 |
| C#CCCC(=S)OCC(=O)O | 180.6 |
| C#C[C@H]1COC(=O)[C@@H]1[S@](C)=O | 242.4 |
| C[S@](=O)[C@H]1O[C@@H]1c1ccco1 | 277.0 |

C10H13NO5S (±3 kJ/mol):

| isomer | enthalpy above the lowest of these (kJ/mol) |
| --- | --- |
| O=C(COS(=O)(=O)O)NCCc1ccccc1 | 0.0 |
| Cc1cc(C(=O)O)c(C)nc1OCS(C)(=O)=O | 20.7 |
| CC(=O)OCNS(=O)(=O)c1cccc(CO)c1 | 47.9 |
| CC(=O)Oc1cccc(S(=O)(=O)NCCO)c1 | 70.0 |
| COC(=O)CNS(=O)(=O)c1cccc(CO)c1 | 80.3 |
| COCNS(=O)(=O)c1cccc(C(=O)OC)c1 | 105.4 |
| COC(=O)CNS(=O)(=O)c1cccc(OC)c1 | 105.8 |
| COC(=O)[C@H]1OCCc2c(S(C)(=O)=O)c[nH]c21 | 112.2 |